Calculated conformers (gas phase, atoms numbered as in the SMILES, hydrogens last, ±0.1 kcal/mol)

**CC(=O)c1noc(/C=C/[C@@H]2CCC[C@H](C#N)C2)n1**

conformer: shape | relative energy (kcal/mol)
- 1: C1-C2-C4-N5 -1°; O6-C7-C8-C9 178°; C8-C9-C10-C11 -121°; C9 on C10 equatorial; C15 on C14 equatorial | 0.00
- 2: C1-C2-C4-N5 0°; O6-C7-C8-C9 179°; C8-C9-C10-C11 121°; C9 on C10 equatorial; C15 on C14 equatorial | 0.12
- 3: C1-C2-C4-N5 1°; O6-C7-C8-C9 0°; C8-C9-C10-C11 -118°; C9 on C10 equatorial; C15 on C14 equatorial | 0.14
- 4: C1-C2-C4-N5 3°; O6-C7-C8-C9 0°; C8-C9-C10-C11 3°; C9 on C10 equatorial; C15 on C14 equatorial | 0.43
- 5: C1-C2-C4-N5 -1°; O6-C7-C8-C9 -1°; C8-C9-C10-C11 121°; C9 on C10 equatorial; C15 on C14 equatorial | 0.51

**CC(=O)c1noc(/C=C\[C@@H]2CCC[C@@H](C#N)C2)n1**

- 1: C1-C2-C4-N5 177°; O6-C7-C8-C9 169°; C8-C9-C10-C11 -147°; C9 on C10 equatorial; C15 on C14 axial | 0.00
- 2: C1-C2-C4-N5 -19°; O6-C7-C8-C9 160°; C8-C9-C10-C11 -151°; C9 on C10 equatorial; C15 on C14 axial | 1.13
- 3: C1-C2-C4-N5 0°; O6-C7-C8-C9 175°; C8-C9-C10-C11 -155°; C9 on C10 axial; C15 on C14 equatorial | 1.51
- 4: C1-C2-C4-N5 1°; O6-C7-C8-C9 -10°; C8-C9-C10-C11 -148°; C9 on C10 equatorial; C15 on C14 axial | 1.61
- 5: C1-C2-C4-N5 -1°; O6-C7-C8-C9 179°; C8-C9-C10-C11 65°; C9 on C10 equatorial; C15 on C14 axial | 1.79